Proton affinities (computed, gas phase, 298.15 K, from a machine-learned potential, ±0.5 kcal/mol)

**CC(C)C1CCOCN1**

{"ion_formed": "CC(C)C1CCOC[NH2+]1", "atom": "N", "proton_affinity_kcal_per_mol": 224.5}

**CCS(=O)(=O)NCOC(C)=O**

{"ion_formed": "CCS(=O)(=O)NCOC(C)=[OH+]", "atom": "O", "proton_affinity_kcal_per_mol": 206.7}
{"ion_formed": "CCS(=O)(=[OH+])NCOC(C)=O", "atom": "O", "proton_affinity_kcal_per_mol": 201.5}
{"ion_formed": "CCS(=O)(=O)NC[OH+]C(C)=O", "atom": "O", "proton_affinity_kcal_per_mol": 189.7}

**COc1nc(Br)co1**

{"ion_formed": "COc1[nH+]c(Br)co1", "atom": "N", "proton_affinity_kcal_per_mol": 212.3}
{"ion_formed": "C[OH+]c1nc(Br)co1", "atom": "O", "proton_affinity_kcal_per_mol": 164.7}

**CC(=O)C1CCC1(CC(C)(C)C)C(F)(F)F**

{"ion_formed": "CC(=[OH+])C1CCC1(CC(C)(C)C)C(F)(F)F", "atom": "O", "proton_affinity_kcal_per_mol": 200.9}

**C#CCCOCC(C)C**

{"ion_formed": "C#CCC[OH+]CC(C)C", "atom": "O", "proton_affinity_kcal_per_mol": 201.5}